Reaction enthalpies from bond strengths, calculated (gas phase, 298.15 K, bond dissociation enthalpies in kJ/mol, ±2 kJ/mol)

COc1cc(F)on1 + hydrogen chloride (Cl) → COc1cc(Cl)on1 + hydrogen fluoride (F)
Broken: C-F in COc1cc(F)on1 542.5, Cl-H in hydrogen chloride (Cl) 431.1
Formed: C-Cl in COc1cc(Cl)on1 416.2, F-H in hydrogen fluoride (F) 570.3
ΔH = 973.6 - 986.5 = -12.9 kJ/mol

COc1cc(OC(C)=O)no1 + ammonia (N) → methylamine (CN) + CC(=O)Oc1cc(O)on1
Broken: C-O in COc1cc(OC(C)=O)no1 231.5, N-H in ammonia (N) 448.6
Formed: C-N in methylamine (CN) 352.4, O-H in CC(=O)Oc1cc(O)on1 324.0
ΔH = 680.1 - 676.4 = 3.7 kJ/mol

COc1cc(SC)on1 + water (O) → CSc1cc(O)no1 + methanol (CO)
Broken: C-O in COc1cc(SC)on1 450.8, O-H in water (O) 496.4
Formed: C-O in CSc1cc(O)no1 489.3, O-H in methanol (CO) 438.1
ΔH = 947.2 - 927.4 = 19.8 kJ/mol

COc1ccc(-c2ccno2)cc1 + methane (C) → Cc1ccno1 + anisole (COc1ccccc1)
Broken: C-C in COc1ccc(-c2ccno2)cc1 535.4, C-H in methane (C) 438.0
Formed: C-C in Cc1ccno1 471.4, C-H in anisole (COc1ccccc1) 475.5
ΔH = 973.4 - 946.9 = 26.5 kJ/mol